# Electron affinities of radicals, computed (gas phase, 298.15 K, from a machine-learned potential, ±0.5 kcal/mol)

| radical | anion | electron affinity (kcal/mol) |
| --- | --- | --- |
| CS(=O)[C]1CCN1 | CS(=O)[C-]1CCN1 | 25.6 |
| [CH2]S(=O)C1CCN1 | [CH2-]S(=O)C1CCN1 | 43.1 |
| NCCC(O)[CH]C(N)=O | NCCC(O)[CH-]C(N)=O | 44.0 |
| NCC(C[S])CCO | NCC(C[S-])CCO | 56.0 |
| CN(C)C1=CN=N[N]1 | CN(C)c1cnn[n-]1 | 57.4 |
| [SiH3]c1ccc([S])s1 | [SiH3]c1ccc([S-])s1 | 58.8 |
| CC#CC(C)([O])C#N | CC#CC(C)([O-])C#N | 70.6 |
| NCCC([O])CC(N)=O | NCCC([O-])CC(N)=O | 71.8 |
| [NH]C(=O)CC(O)CCN | [NH-]C(=O)CC(O)CCN | 76.8 |